A distorted molecule, computed positions (Å) and forces (kcal/mol/Å, ±0.2). Atoms in the order of the SMILES, hydrogens last

# CP(C)CC(=O)/C=C(/O)C(F)F

Energy above the relaxed shape: 5.8 kcal/mol

atom x y z Fx Fy Fz
C1 2.232 -0.148 0.610 31.9 8.3 4.8
P2 1.521 1.052 1.790 17.8 18.1 -1.9
C3 1.356 2.525 0.649 -11.6 -35.8 3.2
C4 -0.219 0.502 1.928 -21.2 11.9 6.2
C5 -0.844 0.182 0.624 -24.6 29.2 -37.7
O6 -1.356 1.062 -0.104 15.6 -17.8 25.5
C7 -0.796 -1.197 0.180 3.1 -10.7 -12.1
C8 -1.221 -1.659 -1.019 -18.4 29.7 18.2
O9 -1.128 -2.951 -1.285 -19.7 -20.9 -50.5
C10 -1.890 -0.773 -2.083 35.5 -8.6 -2.0
F11 -0.859 -0.220 -2.807 -13.5 -1.9 1.9
F12 -2.576 -1.579 -2.951 -0.2 4.6 6.6
H13 2.284 -1.136 1.039 -5.2 -9.0 3.0
H14 3.299 0.126 0.427 -18.1 0.7 3.6
H15 1.736 -0.165 -0.337 -8.9 -2.9 -14.5
H16 0.859 3.297 1.195 -9.3 12.9 3.9
H17 2.340 2.851 0.396 15.8 4.9 -4.6
H18 0.795 2.239 -0.251 2.5 6.8 5.4
H19 -0.779 1.325 2.416 7.7 -8.7 -6.9
H20 -0.264 -0.362 2.573 3.3 -5.5 7.0
H21 -0.337 -1.924 0.820 2.8 -5.9 5.8
H22 -1.592 -3.103 -2.166 20.5 2.3 36.7
H23 -2.495 0.025 -1.683 -5.7 -1.9 -1.3